## Geometry and vibrations (calculated, isolated molecules, Å, at the energy minimum)

### COC(=O)[C@@H]1CC[C@@H]1c1ccc(N)cc1, C12H15NO2

30
C12H15NO2
H -0.8527 -3.4121 -1.0582
C -0.5438 0.2253 3.3202
C 0.0217 -0.6748 2.2060
H 0.1216 0.2379 4.1810
C -1.4162 -2.6806 -0.4902
H 0.0704 0.8370 -4.6261
O -0.5148 -2.1928 0.5080
C 0.6455 0.6205 1.5556
H -1.3603 1.2764 -0.2252
O -2.1849 -0.8955 1.2613
H -1.5600 0.0106 3.6382
C 0.8545 0.8526 -2.7546
H 2.7818 0.2265 -0.0386
C -1.0323 -1.2512 1.3122
H -1.2227 1.3862 -2.6652
H -1.7381 -1.8625 -1.1304
H -2.2860 -3.1383 -0.0266
H 2.9201 0.3277 -2.4882
C -0.3423 1.1251 -2.0915
C -0.3386 1.4528 2.4076
H 1.6732 0.4092 -4.5574
C 1.9792 0.5310 -1.9931
N 0.9444 0.9672 -4.1448
H 0.7356 -1.4498 2.4728
C -0.4128 1.0726 -0.7050
H 0.0534 2.3643 2.8524
H -1.2510 1.6813 1.8619
C 1.8975 0.4817 -0.6094
H 1.6525 0.7230 1.9622
C 0.7051 0.7486 0.0652

Harmonic vibrations (cm^-1): 31, 50, 73, 82, 113, 159, 178, 195, 231, 263, 275, 302, 342, 382, 416, 421, 431, 518, 553, 611, 634, 652, 678, 733, 744, 788, 829, 834, 846, 859, 890, 924, 949, 957, 972, 984, 1014, 1034, 1057, 1079, 1101, 1108, 1146, 1185, 1194, 1203, 1211, 1232, 1235, 1244, 1260, 1270, 1282, 1306, 1322, 1356, 1381, 1407, 1471, 1478, 1480, 1496, 1501, 1505, 1561, 1631, 1656, 1674, 1781, 3060, 3062, 3078, 3081, 3112, 3134, 3143, 3149, 3163, 3169, 3175, 3180, 3196, 3566, 3668
Zero-point energy: 158.2 kcal/mol
Entropy at 298.15 K (vibrations below 60 cm^-1 counted as 60): 494.9 J/(mol K)
Rotational constants (GHz): 0.995, 0.440, 0.366

### COC(=O)c1cscc1C1CC1, C9H10O2S

22
C9H10O2S
C -0.1239 2.9379 2.4642
C 0.0093 -0.3815 0.9609
H 0.2158 -3.2586 -0.7465
C 0.5248 -0.5082 -1.5665
H -0.4782 -0.8771 3.0418
H 0.8840 3.2824 2.2479
H 0.0737 -2.3304 -2.7677
C 0.0963 1.0867 1.0657
C 0.4019 -1.3042 -2.8323
H -0.3808 3.1282 3.4996
C 0.2270 -1.1205 -0.2522
C -0.6067 -0.2336 -2.5234
H 1.1249 -1.1104 -3.6094
H 1.2918 0.2504 -1.5448
C -0.2779 -1.1885 2.0317
O -0.2111 1.5193 2.3028
O 0.4088 1.8321 0.1691
H -0.8200 3.4389 1.7970
C 0.0953 -2.4634 -0.0310
S -0.2907 -2.8303 1.5970
H -1.5910 -0.5561 -2.2186
H -0.5730 0.6866 -3.0852

Harmonic vibrations (cm^-1): 30, 51, 108, 132, 137, 161, 196, 212, 309, 348, 352, 405, 485, 537, 541, 666, 703, 727, 781, 799, 820, 840, 842, 880, 901, 909, 942, 981, 1050, 1071, 1080, 1121, 1130, 1176, 1186, 1192, 1203, 1223, 1238, 1276, 1386, 1436, 1472, 1473, 1496, 1497, 1510, 1522, 1578, 1775, 3066, 3147, 3147, 3153, 3180, 3197, 3233, 3247, 3254, 3266
Zero-point energy: 108.3 kcal/mol
Entropy at 298.15 K (vibrations below 60 cm^-1 counted as 60): 449.0 J/(mol K)
Rotational constants (GHz): 1.030, 0.697, 0.431

### C#CC[C@@H](C=O)/C=C/[C@H]1CO1, C9H10O2

21
C9H10O2
H 1.1594 0.5529 -2.5375
C -1.5852 0.5843 -2.2196
C 1.8065 1.6885 -0.8941
H -2.5621 0.2916 -1.7965
H 0.5477 2.1864 -2.4990
C -0.1336 -1.8025 3.0677
C 2.6331 1.9835 -0.0681
H 0.4396 -2.6005 3.5212
H -0.8793 1.5965 -0.5089
O -1.4071 -2.1872 2.5549
H 0.1504 -1.2650 -0.9541
H -1.0380 0.2412 1.4352
H -0.1163 -0.8486 3.5802
C -0.2864 -0.4315 -0.4107
H 3.3719 2.2432 0.6483
O -1.4252 0.6739 -3.4114
H 0.0178 -2.6613 1.0553
C -0.3761 -1.8262 1.6233
C -0.4977 0.8318 -1.1925
C -0.6012 -0.5795 0.8761
C 0.7819 1.3283 -1.8698

Harmonic vibrations (cm^-1): 25, 58, 68, 108, 117, 134, 165, 230, 299, 330, 341, 390, 462, 481, 550, 646, 653, 683, 816, 852, 858, 877, 893, 961, 980, 990, 1023, 1084, 1098, 1141, 1156, 1162, 1180, 1225, 1265, 1278, 1293, 1327, 1328, 1372, 1412, 1441, 1477, 1529, 1720, 1776, 2178, 2941, 3035, 3061, 3104, 3111, 3135, 3142, 3158, 3207, 3463
Zero-point energy: 104.1 kcal/mol
Entropy at 298.15 K (vibrations below 60 cm^-1 counted as 60): 454.8 J/(mol K)
Rotational constants (GHz): 1.465, 0.589, 0.436

### C=Cc1nnoc1NC(=O)n1ncnn1, C6H5N7O2

20
C6H5N7O2
C -0.9498 -0.1049 0.5405
H -4.7063 -2.0480 1.9126
N 2.4742 1.7265 -1.5532
O -0.3096 0.0906 1.5277
C 3.8549 0.2246 0.5260
N -3.0133 -0.9113 -0.4858
C 2.5286 0.1673 0.3801
C -3.9605 -1.6086 1.2772
N 1.7086 2.1744 -2.4287
H -1.3276 0.0308 -1.4550
O 0.3958 1.6237 -2.1886
N -4.1032 -1.4750 -0.0683
H 4.4719 0.7998 -0.1489
H 1.9203 -0.4009 1.0665
N -0.6198 0.1768 -0.7488
N -2.8099 -1.1434 1.7225
C 1.8267 0.8640 -0.6843
H 4.3371 -0.3045 1.3334
C 0.5352 0.8393 -1.1210
N -2.2532 -0.7213 0.5959

Harmonic vibrations (cm^-1): 29, 52, 72, 90, 111, 161, 181, 226, 248, 322, 329, 344, 488, 520, 571, 624, 648, 662, 675, 681, 716, 746, 763, 794, 903, 906, 949, 991, 1000, 1014, 1031, 1048, 1130, 1159, 1208, 1224, 1234, 1287, 1317, 1333, 1359, 1409, 1456, 1470, 1495, 1582, 1638, 1706, 1857, 3164, 3224, 3262, 3301, 3568
Zero-point energy: 83.3 kcal/mol
Entropy at 298.15 K (vibrations below 60 cm^-1 counted as 60): 468.8 J/(mol K)
Rotational constants (GHz): 1.495, 0.333, 0.280

### NN1CCC(Cl)CC1, C5H11ClN2

19
C5H11ClN2
H 1.6143 -0.5074 1.3396
H -0.0427 0.6528 2.6771
C 1.0807 0.2836 -0.5725
H 0.8558 -1.4405 -2.6265
H 2.0475 0.0258 -1.0047
H -1.8516 -1.2794 -0.6958
C -1.1885 -0.4748 -0.3881
Cl -0.7188 2.3266 1.2090
H 1.9041 1.2285 1.1815
N 0.0232 -0.9589 -2.3129
H 0.0107 -0.0478 -2.7748
H -1.5704 0.4619 -0.8222
H -2.1383 -0.1206 1.5117
C -1.1497 -0.3647 1.1262
N 0.1398 -0.7815 -0.9036
C -0.1342 0.6627 1.5945
H 0.7570 1.2395 -1.0149
H -0.8513 -1.3303 1.5413
C 1.2124 0.4244 0.9351

Harmonic vibrations (cm^-1): 102, 197, 224, 292, 350, 362, 397, 414, 490, 499, 598, 743, 798, 817, 888, 921, 965, 1020, 1034, 1061, 1104, 1113, 1152, 1174, 1210, 1243, 1276, 1298, 1314, 1352, 1357, 1367, 1395, 1399, 1424, 1468, 1482, 1499, 1516, 1665, 2944, 2956, 3043, 3046, 3081, 3108, 3109, 3112, 3117, 3374, 3552
Zero-point energy: 105.0 kcal/mol
Entropy at 298.15 K (vibrations below 60 cm^-1 counted as 60): 360.7 J/(mol K)
Rotational constants (GHz): 3.024, 1.161, 1.095

### N#Cc1cncc(Cc2ccccc2)c1, C13H10N2

25
C13H10N2
H -0.7227 1.8890 0.6871
C -3.2691 0.9649 -1.3510
C -1.3914 -0.1334 0.4096
C 3.6534 0.2052 0.4345
C 1.8940 0.2522 1.8783
C -3.2328 -0.4065 -1.1369
H 4.6879 0.4478 0.2319
N 3.9424 -1.0792 -2.8125
C -2.3630 1.7899 -0.6896
C -0.3835 -0.7181 1.3692
H -2.3837 2.8580 -0.8539
C -1.4301 1.2435 0.1815
C 2.8836 -0.4475 -0.5335
C 1.5560 -0.7517 -0.2503
H -2.2743 -2.0203 -0.0935
C 1.0409 -0.4031 0.9931
H -3.9958 1.3901 -2.0285
C -2.2971 -0.9509 -0.2603
C 3.4663 -0.7955 -1.7958
H 1.5254 0.5507 2.8528
N 3.1698 0.5560 1.6203
H -0.5697 -0.3419 2.3771
H 0.9381 -1.2440 -0.9896
H -0.5151 -1.8007 1.4093
H -3.9296 -1.0546 -1.6492

Harmonic vibrations (cm^-1): 12, 15, 52, 132, 139, 197, 226, 288, 337, 374, 409, 449, 463, 474, 551, 564, 574, 628, 643, 708, 714, 723, 772, 826, 859, 900, 928, 939, 957, 972, 982, 988, 1008, 1019, 1044, 1050, 1100, 1171, 1175, 1179, 1197, 1201, 1229, 1259, 1279, 1322, 1343, 1359, 1372, 1458, 1474, 1484, 1494, 1533, 1611, 1634, 1643, 1654, 2282, 3040, 3084, 3162, 3169, 3171, 3188, 3189, 3190, 3198, 3209
Zero-point energy: 122.9 kcal/mol
Entropy at 298.15 K (vibrations below 60 cm^-1 counted as 60): 459.0 J/(mol K)
Rotational constants (GHz): 1.074, 0.349, 0.302